Bond strengths of CS(=O)(=O)c1cccc(C(=O)CS)c1, calculated (gas phase, 298.15 K, machine-learned potential, ±2 kJ/mol)

| bond | radicals formed | bond dissociation enthalpy (kJ/mol) |
| --- | --- | --- |
| C-S | [CH2]C(=O)c1cccc(S(C)(=O)=O)c1 + [SH] | 284.9 |
| C-S | [CH3] + O=C(CS)c1cccc([S](=O)=O)c1 | 302.7 |
| C-C | CS(=O)(=O)c1cccc([C]=O)c1 + [CH2]S | 327.5 |
| C-H | CS(=O)(=O)c1cccc(C(=O)[CH]S)c1 + [H] | 342.0 |
| C-S | C[S](=O)=O + O=C(CS)c1c[c]ccc1 | 347.0 |
| S-H | CS(=O)(=O)c1cccc(C(=O)C[S])c1 + [H] | 366.9 |
| C-C | CS(=O)(=O)c1c[c]ccc1 + O=[C]CS | 410.8 |
| C-H | [CH2]S(=O)(=O)c1cccc(C(=O)CS)c1 + [H] | 436.9 |
| C-H | CS(=O)(=O)c1[c]c(C(=O)CS)ccc1 + [H] | 472.2 |
| C-H | CS(=O)(=O)c1cc[c]c(C(=O)CS)c1 + [H] | 472.5 |
| C-H | CS(=O)(=O)c1c[c]cc(C(=O)CS)c1 + [H] | 474.2 |
| C-H | CS(=O)(=O)c1[c]ccc(C(=O)CS)c1 + [H] | 480.0 |